Conformers (calculated, isolated molecules, atoms numbered as in the SMILES, hydrogens last, from a machine-learned potential, ±0.4 kJ/mol)

O=CCO[C@]1(Cc2nn[nH]n2)CC[C@@H](O)C[C@@]1(F)CCCO

{"conformer": "1", "shape": "O1-C2-C3-O4 -166°; C2-C3-O4-C5 -161°; C3-O4-C5-C6 72°; O4-C5-C6-C7 35°; C5-C6-C7-N8 -74°; O4 on C5 equatorial; C6 on C5 axial; O15 on C14 equatorial; F18 on C17 axial; C19 on C17 equatorial", "energy_above_the_lowest_kj_per_mol": 0.00}
{"conformer": "2", "shape": "O1-C2-C3-O4 -159°; C2-C3-O4-C5 92°; C3-O4-C5-C6 70°; O4-C5-C6-C7 43°; C5-C6-C7-N8 114°; O4 on C5 equatorial; C6 on C5 axial; O15 on C14 equatorial; F18 on C17 axial; C19 on C17 equatorial", "energy_above_the_lowest_kj_per_mol": 0.38}
{"conformer": "3", "shape": "O1-C2-C3-O4 177°; C2-C3-O4-C5 144°; C3-O4-C5-C6 -50°; O4-C5-C6-C7 -56°; C5-C6-C7-N8 -97°; O4 on C5 equatorial; C6 on C5 axial; O15 on C14 equatorial; F18 on C17 axial; C19 on C17 equatorial", "energy_above_the_lowest_kj_per_mol": 4.23}
{"conformer": "4", "shape": "O1-C2-C3-O4 -157°; C2-C3-O4-C5 92°; C3-O4-C5-C6 72°; O4-C5-C6-C7 37°; C5-C6-C7-N8 -74°; O4 on C5 equatorial; C6 on C5 axial; O15 on C14 equatorial; F18 on C17 axial; C19 on C17 equatorial", "energy_above_the_lowest_kj_per_mol": 4.61}
{"conformer": "5", "shape": "O1-C2-C3-O4 177°; C2-C3-O4-C5 -174°; C3-O4-C5-C6 97°; O4-C5-C6-C7 -60°; C5-C6-C7-N8 97°; O4 on C5 equatorial; C6 on C5 axial; O15 on C14 equatorial; F18 on C17 axial; C19 on C17 equatorial", "energy_above_the_lowest_kj_per_mol": 5.16}

NS(=O)(=O)[C@H](OCn1cc2c(n1)CCCCS2)c1ccccc1S

{"conformer": "1", "shape": "H25-N1-S2-O3 -141°; N1-S2-C5-O6 -61°; S2-C5-O6-C7 146°; C5-O6-C7-N8 62°; O6-C7-N8-C9 -91°", "energy_above_the_lowest_kj_per_mol": 0.00}
{"conformer": "2", "shape": "H25-N1-S2-O3 -161°; N1-S2-C5-O6 -66°; S2-C5-O6-C7 92°; C5-O6-C7-N8 -136°; O6-C7-N8-C9 -92°; hydrogen bond N1-H···N12 2.03 Å", "energy_above_the_lowest_kj_per_mol": 0.26}
{"conformer": "3", "shape": "H25-N1-S2-O3 10°; N1-S2-C5-O6 -175°; S2-C5-O6-C7 -85°; C5-O6-C7-N8 -84°; O6-C7-N8-C9 122°", "energy_above_the_lowest_kj_per_mol": 8.30}
{"conformer": "4", "shape": "H25-N1-S2-O3 109°; N1-S2-C5-O6 -69°; S2-C5-O6-C7 88°; C5-O6-C7-N8 -132°; O6-C7-N8-C9 -90°; hydrogen bond N1-H···N12 2.03 Å", "energy_above_the_lowest_kj_per_mol": 16.27}
{"conformer": "5", "shape": "H25-N1-S2-O3 144°; N1-S2-C5-O6 180°; S2-C5-O6-C7 170°; C5-O6-C7-N8 -70°; O6-C7-N8-C9 -81°", "energy_above_the_lowest_kj_per_mol": 21.64}

CNc1nscc1CCO

{"conformer": "1", "shape": "C1-N2-C3-N4 9°; C6-C7-C8-C9 -101°; C7-C8-C9-O10 -68°; C8-C9-O10-H20 172°; hydrogen bond N2-H···O10 2.07 Å", "energy_above_the_lowest_kj_per_mol": 0.00}
{"conformer": "2", "shape": "C1-N2-C3-N4 -9°; C6-C7-C8-C9 112°; C7-C8-C9-O10 77°; C8-C9-O10-H20 78°; hydrogen bond N2-H···O10 2.01 Å", "energy_above_the_lowest_kj_per_mol": 5.09}
{"conformer": "3", "shape": "C1-N2-C3-N4 -13°; C6-C7-C8-C9 -102°; C7-C8-C9-O10 -175°; C8-C9-O10-H20 180°", "energy_above_the_lowest_kj_per_mol": 9.47}
{"conformer": "4", "shape": "C1-N2-C3-N4 13°; C6-C7-C8-C9 103°; C7-C8-C9-O10 174°; C8-C9-O10-H20 67°", "energy_above_the_lowest_kj_per_mol": 10.69}
{"conformer": "5", "shape": "C1-N2-C3-N4 113°; C6-C7-C8-C9 113°; C7-C8-C9-O10 77°; C8-C9-O10-H20 -53°", "energy_above_the_lowest_kj_per_mol": 11.54}

CC[C@H]1CC[C@H]([Si](C)(C)C)CC[C@H]2NCCC[C@H]12

{"conformer": "1", "shape": "C1-C2-C3-C4 78°; C5-C6-Si7-C8 67°; C12 on C13 equatorial; C3 on C18 equatorial", "energy_above_the_lowest_kj_per_mol": 0.00}
{"conformer": "2", "shape": "C1-C2-C3-C4 -58°; C5-C6-Si7-C8 52°; C12 on C13 equatorial; C3 on C18 equatorial", "energy_above_the_lowest_kj_per_mol": 3.13}
{"conformer": "3", "shape": "C1-C2-C3-C4 62°; C5-C6-Si7-C8 -61°; C12 on C13 equatorial; C3 on C18 equatorial", "energy_above_the_lowest_kj_per_mol": 5.46}
{"conformer": "4", "shape": "C1-C2-C3-C4 158°; C5-C6-Si7-C8 170°; C12 on C13 equatorial; C3 on C18 equatorial", "energy_above_the_lowest_kj_per_mol": 11.78}

CC[C@H]1CC[C@H]([Si](C)(C)C)CC[C@H]2NCCC[C@@H]12

{"conformer": "1", "shape": "C1-C2-C3-C4 65°; C5-C6-Si7-C8 171°; C12 on C13 axial; C3 on C18 equatorial", "energy_above_the_lowest_kj_per_mol": 0.00}
{"conformer": "2", "shape": "C1-C2-C3-C4 170°; C5-C6-Si7-C8 166°; C12 on C13 axial; C3 on C18 equatorial", "energy_above_the_lowest_kj_per_mol": 2.05}
{"conformer": "3", "shape": "C1-C2-C3-C4 -71°; C5-C6-Si7-C8 166°; C12 on C13 axial; C3 on C18 equatorial", "energy_above_the_lowest_kj_per_mol": 7.44}
{"conformer": "4", "shape": "C1-C2-C3-C4 64°; C5-C6-Si7-C8 46°", "energy_above_the_lowest_kj_per_mol": 16.89}

CC[C@H]1CC[C@@H]([Si](C)(C)C)CC[C@H]2NCCC[C@@H]12

{"conformer": "1", "shape": "C1-C2-C3-C4 70°; C5-C6-Si7-C8 -59°; C12 on C13 axial; C3 on C18 equatorial", "energy_above_the_lowest_kj_per_mol": 0.00}
{"conformer": "2", "shape": "C1-C2-C3-C4 70°; C5-C6-Si7-C8 -177°; C12 on C13 axial; C3 on C18 equatorial", "energy_above_the_lowest_kj_per_mol": 15.95}
{"conformer": "3", "shape": "C1-C2-C3-C4 -63°; C5-C6-Si7-C8 177°; C12 on C13 axial; C3 on C18 equatorial", "energy_above_the_lowest_kj_per_mol": 16.66}
{"conformer": "4", "shape": "C1-C2-C3-C4 176°; C5-C6-Si7-C8 -57°; C12 on C13 axial; C3 on C18 equatorial", "energy_above_the_lowest_kj_per_mol": 17.87}
{"conformer": "5", "shape": "C1-C2-C3-C4 62°; C5-C6-Si7-C8 60°", "energy_above_the_lowest_kj_per_mol": 21.09}